Reaction thermochemistry (calculated, isolated molecules, 298.15 K, ±0.7 kcal/mol):

reaction: ΔH (kcal/mol)
- CS(=O)(=O)C1CC(F)CO1 + ClCl = CS(=O)(=O)C1OCC(F)C1Cl + Cl: -23.2
- CS(=O)(=O)C1CC(F)CO1 + ClCl = CS(=O)(=O)C1CC(F)(Cl)CO1 + Cl: -29.2
- CS(=O)(=O)C1CC(N)CO1 + ClCl = NC1COC(S(=O)(=O)CCl)C1 + Cl: -22.7
- CS(=O)(=O)C1CC(N)CO1 + ClCl = CS(=O)(=O)C1OCC(N)C1Cl + Cl: -28.7
- CS(=O)(=O)C1CC([N+](=O)[O-])CO1 + ClCl = O=[N+]([O-])C1COC(S(=O)(=O)CCl)C1 + Cl: -22.3
- CS(=O)(=O)C1CC([N+](=O)[O-])CO1 + ClCl = CS(=O)(=O)C1(Cl)CC([N+](=O)[O-])CO1 + Cl: -27.2
- CS(=O)(=O)C1CC([N+](=O)[O-])CO1 + 3 [H][H] = CS(=O)(=O)C1CC(N)CO1 + 2 O: -104.6
- CS(=O)(=O)C1CC(c2ccccc2)CO1 + ClCl = CS(=O)(=O)C1CC(c2ccccc2Cl)CO1 + Cl: -28.5
- CS(=O)(=O)C1CC(c2ccccc2)CO1 + ClCl = CS(=O)(=O)C1CC(Cl)(c2ccccc2)CO1 + Cl: -28.4
- CS(=O)(=O)C1CC(c2ccccc2)CO1 + ClCl = CS(=O)(=O)C1CC(c2cccc(Cl)c2)CO1 + Cl: -28.4
- CS(=O)(=O)C1CC(c2ccccc2)CO1 + ClCl = O=S(=O)(CCl)C1CC(c2ccccc2)CO1 + Cl: -22.8
- CS(=O)(=O)C1CCOC1 + ClCl = CS(=O)(=O)C1CCOC1Cl + Cl: -32.8
- CS(=O)(=O)C1CCOC1 + ClCl = CS(=O)(=O)C1COC(Cl)C1 + Cl: -33.7
- CS(=O)(=O)C1COC(Br)C1 + N = CS(=O)(=O)C1COC(N)C1 + Br: 0.4
- CS(=O)(=O)C1COC(Br)C1 + ClCl = O=S(=O)(CCl)C1COC(Br)C1 + Cl: -22.5
- CS(=O)(=O)C1COC(Br)C1 = CS(=O)(=O)C1C=COC1 + Br: 15.7
- CS(=O)(=O)C1COC(Br)C1 + Cl = CS(=O)(=O)C1COC(Cl)C1 + Br: 1.6
- CS(=O)(=O)C1COC(C(=O)N=[N+]=[N-])C1 + C = CC1CC(S(C)(=O)=O)CO1 + [N-]=[N+]=NC=O: 5.1
- CS(=O)(=O)C1COC(C(=O)N=[N+]=[N-])C1 = CS(=O)(=O)C1COC(N=C=O)C1 + N#N: -59.9
- CS(=O)(=O)C1COC(C(=O)N=[N+]=[N-])C1 + ClCl = CS(=O)(=O)C1COC(C(=O)N=[N+]=[N-])C1Cl + Cl: -27.2
- CS(=O)(=O)C1COC(C(=O)N=[N+]=[N-])C1 + ClCl = [N-]=[N+]=NC(=O)C1CC(S(=O)(=O)CCl)CO1 + Cl: -22.7
- CS(=O)(=O)C1COC(C(N)=O)C1 + C = CC1CC(S(C)(=O)=O)CO1 + NC=O: 7.2
- CS(=O)(=O)C1COC(C(N)=O)C1 + ClCl = CS(=O)(=O)C1COC(C(N)=O)C1Cl + Cl: -27.0
- CS(=O)(=O)C1COC(C(N)=O)C1 + O = CS(=O)(=O)C1COC(C(=O)O)C1 + N: 4.5
- CS(=O)(=O)C1COC(C(N)=O)C1 + ClCl = CS(=O)(=O)C1COC(Cl)(C(N)=O)C1 + Cl: -31.8
- CS(=O)(=O)C1COC(C=O)C1 + ClCl = CS(=O)(=O)C1CC(C=O)OC1Cl + Cl: -32.9
- CS(=O)(=O)C1COC(C=O)C1 + ClCl = CS(=O)(=O)C1COC(Cl)(C=O)C1 + Cl: -33.2
- CS(=O)(=O)C1COC(C=O)C1 + [H][H] = CS(=O)(=O)C1COC(CO)C1: -21.8
- CS(=O)(=O)C1COC(C=O)C1 + CO = COC(O)C1CC(S(C)(=O)=O)CO1: -15.1
- CS(=O)(=O)C1COC(CN)C1 + ClCl = CS(=O)(=O)C1COC(CN)C1Cl + Cl: -28.1
- CS(=O)(=O)C1COC(CN)C1 + C = CC1CC(S(C)(=O)=O)CO1 + CN: 6.1
- CS(=O)(=O)C1COC(CN)C1 + ClCl = CS(=O)(=O)C1COC(C(N)Cl)C1 + Cl: -32.3
- CS(=O)(=O)C1COC(CO)C1 + C = CC1CC(S(C)(=O)=O)CO1 + CO: 6.5
- CS(=O)(=O)C1COC(CO)C1 = C=C1CC(S(C)(=O)=O)CO1 + O: 5.6
- CS(=O)(=O)C1COC(CO)C1 = CS(=O)(=O)C1COC(C=O)C1 + [H][H]: 21.8
- CS(=O)(=O)C1COC(CO)C1 + ClCl = CS(=O)(=O)C1COC(Cl)(CO)C1 + Cl: -34.2
- CS(=O)(=O)C1COC(Cl)C1 = CS(=O)(=O)C1C=COC1 + Cl: 14.1
- CS(=O)(=O)C1COC(Cl)C1 + O = CS(=O)(=O)C1COC(O)C1 + Cl: -0.8
- CS(=O)(=O)C1COC(Cl)C1 + ClCl = O=S(=O)(CCl)C1COC(Cl)C1 + Cl: -22.7
- CS(=O)(=O)C1COC(Cl)C1 + ClCl = CS(=O)(=O)C1COC(Cl)C1Cl + Cl: -25.5